**Fish of single atoms of C and N, C7N8, calculated**

Start (Å):
N 3.82 0.01 0.14
C 2.53 0.56 -0.09
N 1.38 1.19 0.01
C 0.16 1.72 0.02
N -0.72 1.15 0.07
C -1.79 0.37 -0.08
N -2.84 -0.53 -0.01
C -3.87 -1.32 -0.01
N -3.80 -0.05 0.00
C -3.85 1.36 -0.01
N -2.81 0.65 0.07
C -0.81 -1.13 0.09
N 0.15 -1.93 -0.03
C 1.36 -1.15 0.05
N 2.58 -0.60 -0.00

Relaxed: C7N8
Energy released: 974 kcal/mol, ±2%

Relaxed positions (Å):
N 2.80 -0.49 -0.96
C 2.14 0.55 -0.96
N 1.39 1.52 -1.07
C 0.71 2.14 -0.06
N -0.36 1.92 0.51
C -1.12 0.78 0.50
N -2.33 -0.77 0.99
C -3.29 -1.37 0.23
N -4.21 -0.30 -0.07
C -3.62 0.78 0.21
N -2.49 0.70 0.99
C -0.97 -0.56 0.56
N 0.06 -1.47 0.62
C 0.94 -1.53 -0.23
N 1.86 -1.63 -1.05

* * *

**House of single atoms of H, Na and O, Na4H4O7**

Start (Å):
O -3.32 0.07 -0.10
O -0.24 0.05 0.05
Na 1.52 -0.01 -0.06
Na 3.02 0.13 -0.09
H 3.46 1.11 0.06
O 3.39 2.81 -0.08
H 3.49 4.36 -0.05
H 2.35 5.53 -0.07
Na 1.38 6.74 -0.09
O 0.12 7.91 -0.04
O -0.94 7.10 -0.10
Na -2.15 5.81 0.02
O -3.23 4.73 -0.04
H -3.47 3.25 0.03
O -3.43 1.61 -0.02

Relaxed: Na4H2O5, O2 and H2 (hydrogen)
Energy released: 32.1 eV, ±2%

Relaxed positions (Å):
O (-1.69, 0.06, 2.70); O (-0.43, 0.34, -0.35); Na (-0.99, 2.46, 0.17); Na (1.61, 0.96, -0.30); H (1.66, 3.17, 1.26); O (1.44, 3.04, 0.34); H (3.95, 4.52, -1.16); H (3.96, 5.10, -1.63); Na (1.52, 4.96, -0.68); O (-0.04, 6.54, -0.94); O (-0.10, 5.72, -2.02); Na (-2.14, 5.71, -1.04); O (-2.54, 3.98, 0.07); H (-3.38, 3.69, 0.42); O (-0.88, 0.96, 2.60)

Heated to 2200 K, 1.5 ps at each temperature: Na4H2O3, 2 O2 (oxygen) and H2 (hydrogen)

* * *

**Spring of single atoms of Mg, Mg25**

Start (Å):
Mg (2.98, 0.06, -0.00); Mg (2.40, 1.75, 0.44); Mg (0.86, 2.90, 0.79); Mg (-1.16, 2.69, 1.16); Mg (-2.52, 1.67, 1.53); Mg (-2.85, -0.29, 2.07); Mg (-2.18, -1.96, 2.47); Mg (-0.62, -2.98, 2.84); Mg (1.28, -2.60, 3.16); Mg (2.62, -1.34, 3.47); Mg (2.94, 0.60, 4.14); Mg (2.02, 2.18, 4.45); Mg (0.21, 2.93, 4.70); Mg (-1.53, 2.58, 5.28); Mg (-2.76, 0.98, 5.67); Mg (-2.77, -0.75, 6.08); Mg (-1.86, -2.48, 6.40); Mg (-0.06, -2.96, 6.89); Mg (1.67, -2.54, 7.26); Mg (2.88, -0.92, 7.65); Mg (2.78, 1.14, 8.10); Mg (1.64, 2.47, 8.41); Mg (-0.17, 3.03, 8.76); Mg (-1.90, 2.26, 9.18); Mg (-3.04, 0.63, 9.69)

Relaxed: Mg25
Energy released: 1817 kcal/mol, ±2%

Heated to 2200 K, 1.5 ps at each temperature: Mg19 and 6 Mg

* * *

**Wheel of single atoms of S, S27**

Start (Å):
S 6.20 0.05 -0.08
S 5.63 2.08 -0.03
S 4.61 3.86 -0.01
S 3.11 5.30 0.02
S 0.97 5.82 0.05
S -1.07 5.86 0.03
S -3.04 5.37 -0.07
S -4.60 3.82 -0.01
S -5.55 1.90 0.08
S -6.25 0.03 0.00
S -5.69 -1.99 -0.09
S -4.61 -3.80 -0.06
S -3.05 -5.35 0.09
S -1.08 -5.87 0.02
S 0.94 -5.91 -0.09
S 3.09 -5.36 -0.02
S 4.48 -3.80 0.03
S 5.57 -2.09 -0.01
S -4.15 0.05 0.00
S -2.09 -0.01 0.02
S -0.08 -0.05 0.21
S 1.98 -0.03 -0.07
S 4.06 -0.03 -0.03
S -0.05 -4.16 -0.06
S -0.01 -2.00 -0.04
S 0.02 2.15 0.03
S -0.06 4.11 -0.01

Relaxed: S7, S4, 4 S3 and 2 S2
Energy released: 21.1 eV, ±2%

Heated to 2200 K, 1.5 ps at each temperature: 5 S3 and 6 S2